**Computed bonds broken and formed (isolated molecules, 298.15 K, bond dissociation enthalpies in kJ/mol, machine-learned potential, ±2 kJ/mol)**

COC(=O)OCC(C)C + hydrogen fluoride (F) -> CC(C)F + dimethyl carbonate (COC(=O)OC): ΔH 42 kJ/mol
  broken: C-C in COC(=O)OCC(C)C 372, F-H in hydrogen fluoride (F) 570
  formed: C-F in CC(C)F 482, C-H in dimethyl carbonate (COC(=O)OC) 418

COC(=O)OCC(F)F + ammonia (N) -> COC(=O)OCN + FCF: ΔH 31 kJ/mol
  broken: C-C in COC(=O)OCC(F)F 389, N-H in ammonia (N) 449
  formed: C-N in COC(=O)OCN 382, C-H in FCF 425

COC(=O)OCCCO + hydrogen sulfide (S) -> COC(=O)OCS + ethanol (CCO): ΔH 31 kJ/mol
  broken: C-C in COC(=O)OCCCO 390, S-H in hydrogen sulfide (S) 380
  formed: C-S in COC(=O)OCS 313, C-H in ethanol (CCO) 426